# Geometry (computed, isolated molecules, Å, at the energy minimum)

## C[C@H]1CCS[C@@]1(N)N(B(O)O)C(=O)c1nnon1, C7H12BN5O4S

30
C7H12BN5O4S
H -0.232 1.209 2.805
N 3.269 0.355 -1.365
H 0.063 2.639 0.688
C -1.578 -0.143 1.053
N 2.571 -1.021 -2.957
H -1.931 0.046 2.072
H -0.403 -3.293 0.997
O 0.663 -1.842 -0.917
C -2.344 0.750 0.091
C -1.779 -1.623 0.752
O 0.658 1.646 -2.245
B 0.475 1.669 -0.892
N 0.592 0.364 -0.204
C 1.078 -0.708 -0.938
H -1.611 -1.799 -0.308
H 1.219 1.361 2.088
C -0.058 0.118 1.111
H -2.021 0.581 -0.936
O 4.190 0.254 -2.346
S 0.610 -1.347 1.982
N 3.696 -0.621 -3.327
H -3.406 0.514 0.143
H -2.802 -1.918 0.986
C -0.777 -2.448 1.567
C 2.297 -0.414 -1.749
H 0.606 2.529 -2.614
H -2.221 1.806 0.323
O 0.159 2.819 -0.267
N 0.222 1.314 1.906
H -1.206 -2.799 2.503

Rotational constants (GHz): 0.644, 0.312, 0.264

## O=C1C[C@H](F)CCN1C1CC1, C8H12FNO

23
C8H12FNO
H 0.042 -1.790 -2.163
H -2.879 1.064 0.042
F -1.538 1.476 2.245
C 1.975 -1.711 -1.084
H 2.263 -0.806 -1.595
H 0.590 2.643 0.030
C 0.633 -2.301 -1.417
H -1.592 -0.758 1.003
H -1.572 -0.929 -0.749
H 0.906 -2.194 0.786
O 2.143 0.513 0.958
H -1.609 3.000 0.951
H 0.753 2.461 1.769
C -1.231 -0.305 0.075
C -1.796 1.094 -0.062
C 0.308 2.019 0.880
H 0.515 -3.373 -1.392
N 0.230 -0.307 0.051
C 0.973 0.670 0.666
C -1.196 1.992 0.992
H 2.786 -2.373 -0.825
H -1.558 1.503 -1.046
C 0.851 -1.590 -0.112

Rotational constants (GHz): 2.106, 0.812, 0.662

## CC(C)NC(=O)[C@]1(F)[C@@H](C(F)F)NCCCCC1(N)N, C12H23F3N4O

43
C12H23F3N4O
H 1.209 2.086 2.460
H -0.104 -4.503 0.580
H -0.019 3.463 1.114
H 0.477 -1.742 -1.875
H -0.180 1.243 2.535
H 0.720 -2.758 3.826
N 0.723 1.286 2.074
H -0.910 1.820 -3.307
C 0.591 -3.548 3.088
H -1.383 2.483 0.634
C -1.553 3.303 -1.883
F -0.687 -1.057 -3.336
H -2.650 1.921 -3.102
C -1.704 1.953 -2.562
H 1.150 -4.423 3.415
C -0.446 -1.183 -2.005
F -1.275 -0.003 0.853
C 1.075 -3.099 1.721
H -0.465 -3.822 3.051
H -2.439 3.493 -1.273
F -1.475 -1.924 -1.494
C -0.303 3.427 -1.012
H -0.602 -1.765 1.678
O 1.944 -1.099 -0.028
N 0.326 -1.915 1.324
H 0.380 0.742 -1.848
N 1.801 1.696 -0.040
C -0.357 2.738 0.369
H -1.523 4.076 -2.656
H 2.119 -2.794 1.779
H 1.530 -5.067 0.961
H 0.569 3.075 -1.564
H 1.290 -3.844 -0.291
C 0.537 1.501 0.628
C -0.090 0.168 0.134
H 2.435 0.934 0.163
H 2.215 2.572 0.251
N -1.693 0.873 -1.586
H -2.435 0.209 -1.733
C -0.436 0.197 -1.370
H -0.134 4.491 -0.837
C 0.834 -1.005 0.487
C 0.938 -4.197 0.676

Rotational constants (GHz): 0.516, 0.271, 0.211